Molecules relaxed and distorted, computed positions (Å). Atoms in the order of the SMILES, hydrogens last

CS(=O)(=O)c1ccc(OC(F)(F)F)cc1

897.4 kJ/mol higher:
22
positions
C -3.093 0.066 1.478
S -2.461 -1.221 0.795
O -2.292 -2.179 1.816
O -3.175 -1.552 -0.291
C -0.881 -0.612 0.357
C 0.308 -0.962 1.229
C 1.340 -0.324 0.858
C 1.674 0.268 -0.475
O 2.865 0.634 -0.644
C 3.482 1.124 -1.929
F 2.578 2.262 -2.111
F 3.157 0.326 -2.804
F 4.419 1.343 -1.595
C 0.592 0.264 -1.205
C -0.604 -0.090 -0.729
H -2.638 0.550 2.424
H -3.088 0.938 0.871
H -4.093 0.000 1.880
H 0.216 -1.182 2.202
H 2.253 -0.342 1.674
H 0.703 0.827 -2.262
H -1.417 -0.073 -1.646

Relaxed:
22
positions
C -3.155 0.201 1.571
S -2.421 -1.237 0.854
O -2.255 -2.206 1.896
O -3.155 -1.554 -0.335
C -0.819 -0.682 0.373
C 0.237 -0.769 1.277
C 1.491 -0.324 0.900
C 1.676 0.200 -0.375
O 2.976 0.608 -0.624
C 3.304 1.176 -1.804
F 2.609 2.288 -2.043
F 3.111 0.355 -2.835
F 4.582 1.484 -1.747
C 0.634 0.279 -1.289
C -0.624 -0.168 -0.901
H -2.559 0.517 2.423
H -3.216 0.981 0.818
H -4.149 -0.100 1.893
H 0.071 -1.201 2.253
H 2.335 -0.378 1.572
H 0.779 0.668 -2.283
H -1.451 -0.139 -1.598

CC(C)[C@@H]1C(=O)NC(=O)[C@@H]1[S@@](C)=O

Relaxed:
26
positions
C 1.752 0.089 -1.079
C 0.649 1.109 -0.808
C 1.209 2.526 -0.823
C -0.103 0.842 0.519
C 0.903 0.666 1.646
O 1.604 1.499 2.157
N 0.930 -0.686 1.970
C -0.019 -1.448 1.326
O -0.115 -2.649 1.395
C -0.913 -0.467 0.579
S -1.529 -1.046 -1.037
C -2.613 -2.320 -0.399
O -2.404 0.051 -1.515
H 2.560 0.184 -0.351
H 2.178 0.265 -2.066
H 1.388 -0.939 -1.060
H -0.100 1.037 -1.598
H 1.703 2.720 -1.775
H 0.413 3.261 -0.700
H 1.932 2.672 -0.023
H -0.737 1.701 0.730
H 1.598 -1.080 2.612
H -1.814 -0.320 1.181
H -3.111 -2.749 -1.264
H -2.019 -3.065 0.124
H -3.343 -1.851 0.259

237.5 kJ/mol higher:
26
positions
C 1.782 0.108 -1.070
C 0.659 1.098 -0.805
C 1.230 2.524 -0.858
C -0.099 0.819 0.566
C 0.852 0.746 1.669
O 1.587 1.443 2.254
N 0.912 -0.693 1.974
C 0.100 -1.349 1.277
O -0.095 -2.717 1.406
C -0.940 -0.445 0.634
S -1.541 -1.037 -1.009
C -2.632 -2.304 -0.451
O -2.397 0.046 -1.509
H 2.601 0.223 -0.343
H 2.181 0.249 -2.061
H 1.346 -0.898 -1.086
H -0.116 1.017 -1.698
H 1.741 2.700 -1.773
H 0.309 3.314 -0.646
H 1.923 2.668 -0.057
H -0.755 1.689 0.765
H 1.617 -1.067 2.688
H -1.825 -0.360 1.192
H -3.081 -2.787 -1.309
H -2.038 -3.103 0.203
H -3.350 -1.870 0.320